**Tautomers, calculated (isolated molecules, 298.15 K, ±0.4 kcal/mol)**

| tautomer A | tautomer B | ΔH (A to B) (kcal/mol) | ΔG (A to B) (kcal/mol) |
| --- | --- | --- | --- |
| COC(=O)CC(=O)S | COC(=O)C=C(O)S | 3.2 | 3.8 |
| COC(=O)CC(=O)S | COC(=O)CC(O)=S | 4.2 | 4.3 |
| COC(=O)CC(=O)S | COC(O)=CC(=O)S | 6.9 | 7.7 |
| COC(=O)CC(=O)S | COC(O)=CC(O)=S | 24.4 | 24.6 |